**Conformers of C1=N[C@H]1C1CC1, computed (isolated molecules, atoms numbered as in the SMILES, hydrogens last, from a machine-learned potential, ±0.004 eV)**

| conformer | shape | energy above the lowest (eV) |
| --- | --- | --- |
| 1 | N2-C3-C4-C5 -61° | 0.000 |
| 2 | N2-C3-C4-C5 64° | 0.011 |
| 3 | N2-C3-C4-C5 -172° | 0.022 |